Effects of one substituent, computed (isolated molecules, 298.15 K, ±0.5 kcal/mol)

Addition of water to the C≡N bond with O

substituent	molecule	product	reaction enthalpy (kcal/mol)
tert-butyl	COC(=O)C(O)(C#N)CC(C)(C)C	COC(=O)C(O)(CC(C)(C)C)C(N)=O	-24.3
4-fluorophenyl	COC(=O)C(O)(C#N)Cc1ccc(F)cc1	COC(=O)C(O)(Cc1ccc(F)cc1)C(N)=O	-24.2
carboxymethyl	COC(=O)C(O)(C#N)CCC(=O)O	COC(=O)C(O)(CCC(=O)O)C(N)=O	-23.4
ethyl	CCCC(O)(C#N)C(=O)OC	CCCC(O)(C(N)=O)C(=O)OC	-23.5
H	COC(=O)C(C)(O)C#N	COC(=O)C(C)(O)C(N)=O	-23.7
chloro	COC(=O)C(O)(C#N)CCl	COC(=O)C(O)(CCl)C(N)=O	-25.4

Bond dissociation enthalpy

substituent	molecule	product	bond dissociation enthalpy (kcal/mol)
vinyl	C=Cc1cnc(N)cn1	C=Cc1cnc(N)[c]n1 + [H]	105.1
nitro	Nc1cnc([N+](=O)[O-])cn1	Nc1[c]nc([N+](=O)[O-])cn1 + [H]	107.0
aminomethyl	NCc1cnc(N)cn1	NCc1cnc(N)[c]n1 + [H]	104.4
cyano	N#Cc1cnc(N)cn1	N#Cc1cnc(N)[c]n1 + [H]	106.3
mercapto	Nc1cnc(S)cn1	Nc1[c]nc(S)cn1 + [H]	106.5
trifluoromethyl	Nc1cnc(C(F)(F)F)cn1	Nc1[c]nc(C(F)(F)F)cn1 + [H]	106.4
dimethylamino	CN(C)c1cnc(N)cn1	CN(C)c1cnc(N)[c]n1 + [H]	105.5
carboxy	Nc1cnc(C(=O)O)cn1	Nc1[c]nc(C(=O)O)cn1 + [H]	107.3
ethyl	CCc1cnc(N)cn1	CCc1cnc(N)[c]n1 + [H]	105.3
methylthio	CSc1cnc(N)cn1	CSc1cnc(N)[c]n1 + [H]	106.5
phenyl	Nc1cnc(-c2ccccc2)cn1	Nc1[c]nc(-c2ccccc2)cn1 + [H]	105.3
H	Nc1cnccn1	Nc1[c]nccn1 + [H]	105.6
formyl	Nc1cnc(C=O)cn1	Nc1[c]nc(C=O)cn1 + [H]	106.1
acetamido	CC(=O)Nc1cnc(N)cn1	CC(=O)Nc1cnc(N)[c]n1 + [H]	106.7
methoxy	COc1cnc(N)cn1	COc1cnc(N)[c]n1 + [H]	107.1
bromo	Nc1cnc(Br)cn1	Nc1[c]nc(Br)cn1 + [H]	106.8
methylsulfonyl	CS(=O)(=O)c1cnc(N)cn1	CS(=O)(=O)c1cnc(N)[c]n1 + [H]	106.6
acetoxy	CC(=O)Oc1cnc(N)cn1	CC(=O)Oc1cnc(N)[c]n1 + [H]	106.6
isopropyl	CC(C)c1cnc(N)cn1	CC(C)c1cnc(N)[c]n1 + [H]	105.2
fluoro	Nc1cnc(F)cn1	Nc1[c]nc(F)cn1 + [H]	107.5

substituent	molecule	product	bond dissociation enthalpy (kcal/mol)
propargyl	C#CCC(CO)CC(F)(F)F	C#CCC([CH]C(F)(F)F)CO + [H]	101.7
methyl	CC(CO)CC(F)(F)F	CC([CH]C(F)(F)F)CO + [H]	101.5
amino	NC(CO)CC(F)(F)F	NC([CH]C(F)(F)F)CO + [H]	102.3
2-oxopropyl	CC(=O)CC(CO)CC(F)(F)F	CC(=O)CC([CH]C(F)(F)F)CO + [H]	101.7
H	OCCCC(F)(F)F	OCC[CH]C(F)(F)F + [H]	102.2
methylthio	CSC(CO)CC(F)(F)F	CSC([CH]C(F)(F)F)CO + [H]	100.1
trifluoromethoxy	OCC(CC(F)(F)F)OC(F)(F)F	OCC([CH]C(F)(F)F)OC(F)(F)F + [H]	103.4
fluoro	OCC(F)CC(F)(F)F	OCC(F)[CH]C(F)(F)F + [H]	103.4
mercapto	OCC(S)CC(F)(F)F	OCC(S)[CH]C(F)(F)F + [H]	100.5
tert-butyl	CC(C)(C)C(CO)CC(F)(F)F	CC(C)(C)C([CH]C(F)(F)F)CO + [H]	100.4